Calculated heats of reaction (gas phase, 298.15 K, machine-learned potential, ±0.03 eV)

reaction: type | heat of reaction (eV) | Gibbs energy of reaction (eV) | log10 K
- O=C(CCl)Cc1ccccc1 + methane, C = CC(=O)CCl + toluene, Cc1ccccc1: exchange of groups with methane | 0.109 | -0.032 | 0.5
- O=C(CCl)Cc1ccccc1 + nitric acid, O[N+](=O)[O-] = O=C(CCl)Cc1ccc([N+](=O)[O-])cc1 + water, O: nitration of the aromatic ring with nitric acid | -1.295 | -1.232 | 20.8
- O=C(CCl)Cc1ccccc1 + hydrogen cyanide, C#N = N#CC(O)(CCl)Cc1ccccc1: addition of hydrogen cyanide to the carbonyl group | -0.560 | -0.044 | 0.8
- O=C(CCl)Cc1ccccc1 + water, O = OC(O)(CCl)Cc1ccccc1: hydration of the carbonyl group | -0.385 | 0.141 | -2.4
- O=C(CCl)Cc1ccccc1 + water, O = O=C(CO)Cc1ccccc1 + hydrogen chloride, Cl: exchange of chlorine for hydroxyl | 0.098 | 0.124 | -2.1
- O=C(CCl)Cc1ccccc1 + chlorine, ClCl = O=C(Cc1ccccc1)C(Cl)Cl + hydrogen chloride, Cl: chlorination of a saturated carbon | -1.062 | -1.020 | 17.2
- O=C(CCl)Cc1ccccc1 + methylamine, CN = CN=C(CCl)Cc1ccccc1 + water, O: imine formation with methylamine | -0.079 | -0.028 | 0.5
- O=C(CCl)Cc1ccccc1 + nitric acid, O[N+](=O)[O-] = O=C(CCl)Cc1ccccc1[N+](=O)[O-] + water, O: nitration of the aromatic ring with nitric acid | -1.266 | -1.179 | 19.9
- CC(N)C(=O)OCCN + methane, C = CC(C)N + NCCOC=O: exchange of groups with methane | 0.364 | 0.280 | -4.7
- CC(N)C(=O)OCCN + methane, C = ethane, CC + NCCOC(=O)CN: exchange of groups with methane | 0.206 | 0.145 | -2.5
- CC(N)C(=O)OCCN + chlorine, ClCl = CC(N)C(=O)OC(Cl)CN + hydrogen chloride, Cl: chlorination of a saturated carbon | -1.275 | -1.244 | 21.0
- CC(N)C(=O)OCCN + chlorine, ClCl = NCCOC(=O)C(N)CCl + hydrogen chloride, Cl: chlorination of a saturated carbon | -1.213 | -1.178 | 19.9
- CC(N)C(=O)OCCN + water, O = alanine, CC(N)C(=O)O + ethanolamine, NCCO: hydrolysis of the C(=O)-O bond | 0.108 | 0.054 | -0.9
- OOC=CCC1CC1 + chlorine, ClCl = OOC=CCC1(Cl)CC1 + hydrogen chloride, Cl: chlorination of a saturated carbon | -1.313 | -1.278 | 21.6
- OOC=CCC1CC1 + water, O = OOC(O)CCC1CC1: addition of water to the C=C bond | -0.765 | -0.263 | 4.5
- OOC=CCC1CC1 + bromine, BrBr = OOC(Br)C(Br)CC1CC1: addition of bromine to the C=C bond | -1.293 | -0.768 | 13.0
- OOC=CCC1CC1 + hydrogen, [H][H] = OC=CCC1CC1 + water, O: reduction of the hydroperoxide with hydrogen | -3.408 | -3.464 | 58.5
- OOC=CCC1CC1 + hydrogen, [H][H] = OOCCCC1CC1: hydrogenation of the C=C bond | -1.212 | -0.841 | 14.2
- OOC=CCC1CC1 + water, O = OOCC(O)CC1CC1: addition of water to the C=C bond | -0.484 | 0.054 | -0.9
- OOC=CCC1CC1 + methane, C = methylcyclopropane, CC1CC1 + CC=COO: exchange of groups with methane | 0.123 | 0.044 | -0.7
- OOC=CCC1CC1 + methane, C = C=COO + ethylcyclopropane, CCC1CC1: exchange of groups with methane | 0.154 | 0.084 | -1.4